Enthalpies of homolysis (computed, gas phase, 298.15 K, some bonds left out, machine-learned potential, ±0.02 eV)

N#CC(=O)C=CC(O)C=O

bond: radicals formed, enthalpy of homolysis (eV)
C-C: [C]#N + O=[C]C=CC(O)C=O, 4.630
C-C: N#C[C]=O + [CH]=CC(O)C=O, 4.388
C-C: [CH]=CC(=O)C#N + O=C[CH]O, 3.581
C-O: N#CC(=O)C=C[CH]C=O + [OH], 3.379
C-C: N#CC(=O)C=C[CH]O + [CH]=O, 2.276
C-H: N#CC(=O)[C]=CC(O)C=O + [H], 4.878
C-H: N#CC(=O)C=[C]C(O)C=O + [H], 4.833
C-H: N#CC(=O)C=C[C](O)C=O + [H], 2.901
O-H: N#CC(=O)C=CC([O])C=O + [H], 4.737
C-H: N#CC(=O)C=CC(O)[C]=O + [H], 4.002

CC(=O)Nc1cc(C(C)(C)C)no1

C-C: [CH3] + CC(C)(C)c1cc(N[C]=O)on1, 3.906
C-N: C[C]=O + CC(C)(C)c1cc([NH])on1, 3.376
C-N: CC([NH])=O + CC(C)(C)c1c[c]on1, 5.053
C-C: CC(=O)Nc1c[c]no1 + C[C](C)C, 4.559
C-C: C[C](C)c1cc(NC(C)=O)on1 + [CH3], 3.346
C-H: [CH2]C(=O)Nc1cc(C(C)(C)C)no1 + [H], 4.241
N-H: CC(=O)[N]c1cc(C(C)(C)C)no1 + [H], 4.035
C-H: CC(=O)Nc1[c]c(C(C)(C)C)no1 + [H], 5.294
C-H: [CH2]C(C)(C)c1cc(NC(C)=O)on1 + [H], 4.420

Sc1c[nH]c2cc(-c3ccccc3)ccc12

C-S: [SH] + [c]1c[nH]c2cc(-c3ccccc3)ccc12, 4.140
C-C: Sc1c[nH]c2c[c]ccc12 + [c]1ccccc1, 5.131
S-H: [S]c1c[nH]c2cc(-c3ccccc3)ccc12 + [H], 3.240
C-H: Sc1[c][nH]c2cc(-c3ccccc3)ccc12 + [H], 5.209
N-H: SC1=C[N]c2cc(-c3ccccc3)ccc21 + [H], 3.744
C-H: Sc1c[nH]c2[c]c(-c3ccccc3)ccc12 + [H], 4.923
C-H: Sc1c[nH]c2cc(-c3[c]cccc3)ccc12 + [H], 4.870
C-H: Sc1c[nH]c2cc(-c3c[c]ccc3)ccc12 + [H], 4.879
C-H: Sc1c[nH]c2cc(-c3cc[c]cc3)ccc12 + [H], 4.898
C-H: Sc1c[nH]c2cc(-c3ccccc3)[c]cc12 + [H], 4.896
C-H: Sc1c[nH]c2cc(-c3ccccc3)c[c]c12 + [H], 4.941

C#CCC(=S)C(=O)OC

C-C: [C]#C + [CH2]C(=S)C(=O)OC, 4.465
C-C: C#C[CH2] + COC(=O)[C]=S, 3.022
C-C: C#CC[C]=S + CO[C]=O, 3.625
C-O: C#CCC(=S)[C]=O + C[O], 3.405
C-H: [C]#CCC(=S)C(=O)OC + [H], 5.796
C-H: C#C[CH]C(=S)C(=O)OC + [H], 3.292
C-H: C#CCC(=S)C(=O)O[CH2] + [H], 4.318

C=Cc1nc(C(=O)O)c[nH]1

C-C: [CH]=C + O=C(O)c1c[nH][c]n1, 5.362
C-C: C=Cc1n[c]c[nH]1 + O=[C]O, 4.906
C-O: C=Cc1nc([C]=O)c[nH]1 + [OH], 4.816
C-H: [CH]=Cc1nc(C(=O)O)c[nH]1 + [H], 4.876
C-H: C=[C]c1nc(C(=O)O)c[nH]1 + [H], 4.642
O-H: C=Cc1nc(C([O])=O)c[nH]1 + [H], 4.828
C-H: C=Cc1nc(C(=O)O)[c][nH]1 + [H], 5.303
N-H: C=CC1=NC(C(=O)O)=C[N]1 + [H], 4.002